## Conformers (calculated, gas phase, atoms numbered as in the SMILES, hydrogens last, machine-learned potential, ±0.1 kcal/mol)

### C=C(CO/C=C/N(C)C)N(C)C

conformer: shape | ΔE (kcal/mol)
1: C1-C2-C3-O4 -101°; C2-C3-O4-C5 -176°; C3-O4-C5-C6 -5°; C5-C6-N7-C8 -137°; C1-C2-N10-C11 6° | 0.00
2: C1-C2-C3-O4 108°; C2-C3-O4-C5 -70°; C3-O4-C5-C6 -143°; C5-C6-N7-C8 5°; C1-C2-N10-C11 -6° | 0.28
3: C1-C2-C3-O4 -111°; C2-C3-O4-C5 64°; C3-O4-C5-C6 179°; C5-C6-N7-C8 -6°; C1-C2-N10-C11 8° | 0.49
4: C1-C2-C3-O4 102°; C2-C3-O4-C5 173°; C3-O4-C5-C6 -141°; C5-C6-N7-C8 -9°; C1-C2-N10-C11 -144° | 0.83
5: C1-C2-C3-O4 102°; C2-C3-O4-C5 171°; C3-O4-C5-C6 138°; C5-C6-N7-C8 -137°; C1-C2-N10-C11 -7° | 1.10

### C=C(CO/C=C\N(C)C)N(C)C

1: C1-C2-C3-O4 -110°; C2-C3-O4-C5 67°; C3-O4-C5-C6 -179°; C5-C6-N7-C8 31°; C1-C2-N10-C11 147° | 0.00
2: C1-C2-C3-O4 -100°; C2-C3-O4-C5 -179°; C3-O4-C5-C6 163°; C5-C6-N7-C8 -157°; C1-C2-N10-C11 5° | 0.20
3: C1-C2-C3-O4 -14°; C2-C3-O4-C5 -77°; C3-O4-C5-C6 -157°; C5-C6-N7-C8 21°; C1-C2-N10-C11 -4° | 1.26